Reaction thermochemistry (computed, isolated molecules, 298.15 K, ±0.02 to 0.06 eV)

reaction,heat of reaction (eV),ΔG (eV)
COC(C)(O)CC(O)(C#N)[Si](C)(C)C -> CC(=O)CC(O)(C#N)[Si](C)(C)C + CO,0.309,-0.303
CC(O)CC(O)(C#N)[Si](C)(C)C -> CC(=O)CC(O)(C#N)[Si](C)(C)C + [H][H],0.535,0.122
CN=C(C)CC(O)(C#N)[Si](C)(C)C + O -> CC(=O)CC(O)(C#N)[Si](C)(C)C + CN,0.115,0.068
CC(=O)CC(O)(C(N)=O)[Si](C)(C)C -> CC(=O)CC(O)(C#N)[Si](C)(C)C + O,1.020,0.499
CC(CC(O)(C#N)[Si](C)(C)C)=NO + O -> CC(=O)CC(O)(C#N)[Si](C)(C)C + NO,0.461,0.397
CC(=O)C=C(C#N)[Si](C)(C)C + O -> CC(=O)CC(O)(C#N)[Si](C)(C)C,-0.269,0.219
CC(=O)CC(O)(C#N)[Si](C)(C)CCl + Cl -> CC(=O)CC(O)(C#N)[Si](C)(C)C + ClCl,1.095,1.064
CC=O + CCC(O)(C#N)[Si](C)(C)C -> CC(=O)CC(O)(C#N)[Si](C)(C)C + C,-0.509,-0.402
CO + CP(C)CC(C=O)C(=O)O -> COC(=O)C(C=O)CP(C)C + O,-0.231,-0.150
COC(=O)C(CP(C)C)C(O)OC -> COC(=O)C(C=O)CP(C)C + CO,0.607,0.006
CP(C)CC(C=O)C(=O)OCCl + Cl -> COC(=O)C(C=O)CP(C)C + ClCl,1.196,1.157
COC(=O)C(C)C=O + CP(C)C -> COC(=O)C(C=O)CP(C)C + C,-0.042,0.051
CC=O + COC(=O)CCP(C)C -> COC(=O)C(C=O)CP(C)C + C,-0.044,0.082
CN=CC(CP(C)C)C(=O)OC + O -> COC(=O)C(C=O)CP(C)C + CN,0.241,0.188
COC(=O)C(C=NO)CP(C)C + O -> COC(=O)C(C=O)CP(C)C + NO,0.599,0.550
COC(=O)C(CO)CP(C)C -> COC(=O)C(C=O)CP(C)C + [H][H],0.904,0.505
C[Si](C)(CN)C1CCC2CCCC2C1 + 2 O -> C[Si](C)(C[N+](=O)[O-])C1CCC2CCCC2C1 + 3 [H][H],4.193,4.062
C[Si](C)(C[N+](=O)[O-])C1CCC2(Cl)CCCC2C1 + Cl -> C[Si](C)(C[N+](=O)[O-])C1CCC2CCCC2C1 + ClCl,1.497,1.435
C[Si](C)(C[N+](=O)[O-])C1CCC2CCCC2C1Cl + Cl -> C[Si](C)(C[N+](=O)[O-])C1CCC2CCCC2C1 + ClCl,1.400,1.360
COC(C)(C)OCCl + Cl -> COC(C)(C)OC + ClCl,1.373,1.356
CC + COC(C)OC -> COC(C)(C)OC + C,-0.295,-0.216
COC(C)(CCl)OC + Cl -> COC(C)(C)OC + ClCl,1.181,1.169
Nc1ccc(C=NOC(=O)CCCO)c([N+](=O)[O-])c1 + O -> Nc1ccc(C=NOC(=O)CCCO)cc1 + O[N+](=O)[O-],1.132,1.061
CCCCO + Nc1ccc(C=NOC=O)cc1 -> Nc1ccc(C=NOC(=O)CCCO)cc1 + C,-0.420,-0.261
Nc1ccc(C=NOC(=O)CCC=O)cc1 + [H][H] -> Nc1ccc(C=NOC(=O)CCCO)cc1,-0.738,-0.331
Nc1ccc(CNOC(=O)CCCO)cc1 -> Nc1ccc(C=NOC(=O)CCCO)cc1 + [H][H],0.725,0.345
Nc1ccc(C=NOC(=O)C(Cl)CCO)cc1 + Cl -> Nc1ccc(C=NOC(=O)CCCO)cc1 + ClCl,1.126,1.126
CCCC(=O)ON=Cc1ccc(N)cc1 + CO -> Nc1ccc(C=NOC(=O)CCCO)cc1 + C,-0.292,-0.165
Nc1ccc(C=NOC(=O)CC(Cl)CO)cc1 + Cl -> Nc1ccc(C=NOC(=O)CCCO)cc1 + ClCl,1.333,1.289
Nc1ccc(C=NOC(=O)CCCO)c(Cl)c1 + Cl -> Nc1ccc(C=NOC(=O)CCCO)cc1 + ClCl,1.218,1.224
CC(C)CNC(=O)Nc1ccnc2ccc(C(N)=O)c(N(C)C)c12 -> CC1CC1NC(=O)Nc1ccnc2ccc(C(N)=O)c(N(C)C)c12 + [H][H],1.585,1.258
CC1CC1N + CN(C)c1c(C(N)=O)ccc2nccc(NC(=O)O)c12 -> CC1CC1NC(=O)Nc1ccnc2ccc(C(N)=O)c(N(C)C)c12 + O,-0.157,-0.057
CCC(C)NC(=O)Nc1ccnc2ccc(C(N)=O)c(N(C)C)c12 -> CC1CC1NC(=O)Nc1ccnc2ccc(C(N)=O)c(N(C)C)c12 + [H][H],1.615,1.297
CC1CC1NC(=O)Nc1ccnc2ccc(C(N)=O)c(N(C)CCl)c12 + Cl -> CC1CC1NC(=O)Nc1ccnc2ccc(C(N)=O)c(N(C)C)c12 + ClCl,1.426,1.424
CC1CC1NC(=O)Nc1ccnc2cc([N+](=O)[O-])c(C(N)=O)c(N(C)C)c12 + O -> CC1CC1NC(=O)Nc1ccnc2ccc(C(N)=O)c(N(C)C)c12 + O[N+](=O)[O-],1.024,0.941
CC1CC1NC(=O)O + CN(C)c1c(C(N)=O)ccc2nccc(N)c12 -> CC1CC1NC(=O)Nc1ccnc2ccc(C(N)=O)c(N(C)C)c12 + O,-0.013,0.122
CC1CC1NC(=O)Nc1ccnc2c([N+](=O)[O-])cc(C(N)=O)c(N(C)C)c12 + O -> CC1CC1NC(=O)Nc1ccnc2ccc(C(N)=O)c(N(C)C)c12 + O[N+](=O)[O-],1.026,0.971
Cc1ccc2nccc(NC(=O)NC3CC3C)c2c1N(C)C + NC=O -> CC1CC1NC(=O)Nc1ccnc2ccc(C(N)=O)c(N(C)C)c12 + C,-0.387,-0.272